**Bonds broken and formed (computed, isolated molecules, 298.15 K, bond dissociation enthalpies in kJ/mol, from a machine-learned potential, ±2 kJ/mol)**

CC1CCCC(Cl)N1 + OO → O + OCC1CCCC(Cl)N1; broken H-C in CC1CCCC(Cl)N1 446.3, O-O in OO 209.5; formed H-O in O 496.4, C-O in OCC1CCCC(Cl)N1 418.4; ΔH 655.8 - 914.8 = -259.0 kJ/mol